Calculated positions (Å), relaxed molecules. Atoms in the order of the SMILES, hydrogens last

16
C7H7ClO
C -2.796 -0.954 1.419
C -1.721 -0.256 0.722
C -0.839 0.337 0.147
C 0.226 0.969 -0.553
C 0.368 2.282 -0.459
O 0.493 3.433 -0.400
C 1.248 0.156 -1.313
C 2.138 -0.663 -0.396
Cl 3.196 0.395 0.578
H -3.622 -1.178 0.746
H -2.437 -1.890 1.843
H -3.178 -0.341 2.235
H 0.719 -0.533 -1.975
H 1.864 0.806 -1.934
H 1.547 -1.248 0.303
H 2.790 -1.318 -0.965

SMILES: CC#CC(=C=O)CCCl


23
C9H9F3O2
C 3.276 2.447 -1.509
C 2.060 2.777 -2.339
O 2.116 3.595 -3.240
C 0.785 2.093 -2.053
C 0.610 1.174 -1.087
C -0.650 0.517 -0.832
C -0.813 -0.404 0.140
C -2.073 -1.061 0.396
C -2.272 -1.972 1.351
O -1.224 -2.345 2.175
C -1.514 -3.271 3.110
F -0.419 -3.507 3.800
F -1.937 -4.414 2.569
F -2.468 -2.858 3.945
H 3.518 1.386 -1.584
H 3.093 2.671 -0.458
H 4.113 3.037 -1.865
H -0.038 2.385 -2.695
H 1.443 0.893 -0.452
H -1.491 0.788 -1.462
H 0.029 -0.671 0.765
H -2.927 -0.807 -0.217
H -3.218 -2.454 1.541

SMILES: CC(=O)/C=C/C=C/C=C\OC(F)(F)F


5
C2HNO
N 1.595 -1.194 -0.377
C 0.693 -0.506 -0.145
C -0.476 0.351 0.105
O -0.552 1.056 1.075
H -1.259 0.293 -0.659

SMILES: N#CC=O


24
C11H10FNO
C -3.873 -3.111 -0.357
C -3.665 -1.670 -0.747
O -4.502 -1.026 -1.355
N -2.484 -1.118 -0.368
C -2.198 0.271 -0.676
C -0.808 0.583 -0.357
C 0.344 0.821 -0.085
C 1.710 1.112 0.229
C 2.035 1.838 1.380
C 3.357 2.124 1.685
C 4.346 1.673 0.829
F 5.627 1.945 1.121
C 4.063 0.954 -0.318
C 2.736 0.676 -0.616
H -4.629 -3.155 0.425
H -2.965 -3.591 0.001
H -4.253 -3.650 -1.220
H -1.806 -1.652 0.142
H -2.867 0.927 -0.116
H -2.399 0.447 -1.732
H 1.244 2.177 2.032
H 3.626 2.684 2.568
H 4.868 0.624 -0.956
H 2.489 0.116 -1.505

SMILES: CC(=O)NCC#Cc1ccc(F)cc1


29
C13H12FNOS
O -1.691 -1.504 1.977
C -0.986 -0.517 1.847
C 0.105 -0.196 2.865
C 1.212 0.680 2.376
C 1.373 2.026 2.561
C 2.515 2.550 1.893
C 3.198 1.589 1.206
S 2.462 0.052 1.372
N -1.135 0.379 0.842
C -2.056 0.142 -0.256
C -1.391 -0.530 -1.429
C -0.946 -1.850 -1.317
C -0.302 -2.473 -2.376
C -0.112 -1.760 -3.548
F 0.512 -2.360 -4.576
C -0.543 -0.457 -3.698
C -1.185 0.153 -2.623
H -0.386 0.287 3.711
H 0.475 -1.157 3.220
H 0.698 2.617 3.164
H 2.814 3.586 1.923
H 4.094 1.698 0.620
H -0.417 1.074 0.729
H -2.482 1.095 -0.565
H -2.856 -0.481 0.140
H -1.110 -2.386 -0.391
H 0.048 -3.493 -2.307
H -0.376 0.060 -4.631
H -1.529 1.174 -2.722

SMILES: O=C(Cc1cccs1)NCc1ccc(F)cc1


28
C14H12N2
N -0.993 -3.510 -4.206
C -1.006 -2.940 -3.199
C -1.028 -2.234 -1.950
C -1.326 -0.872 -1.924
C -1.346 -0.197 -0.713
C -1.071 -0.859 0.482
C -1.025 -0.113 1.785
C 0.408 0.321 2.151
C 0.985 1.258 1.129
C 1.810 0.807 0.105
C 2.259 1.708 -0.855
N 1.946 3.005 -0.861
C 1.160 3.435 0.130
C 0.660 2.613 1.132
C -0.775 -2.223 0.441
C -0.753 -2.913 -0.761
H -1.537 -0.352 -2.848
H -1.570 0.862 -0.696
H -1.659 0.773 1.725
H -1.415 -0.742 2.585
H 1.039 -0.565 2.236
H 0.389 0.807 3.128
H 2.094 -0.235 0.044
H 2.898 1.370 -1.660
H 0.917 4.490 0.119
H 0.028 3.028 1.907
H -0.563 -2.751 1.362
H -0.527 -3.969 -0.788

SMILES: N#Cc1ccc(CCc2ccncc2)cc1